Bond lengths and angles (computed, gas phase, atoms numbered as in the SMILES, hydrogens last):

C(=C/[C@@H]1C[C@@H]2CCCN[C@@H]2C1)/Sc1nnn[nH]1:

bond: length (Å)
C1=C2: 1.336
C2-C3: 1.508
C3-C4: 1.538
C4-C5: 1.533
C5-C6: 1.526
C6-C7: 1.530
C7-C8: 1.535
C8-N9: 1.469
N9-C10: 1.473
C10-C11: 1.540
C1-S12: 1.770
S12-C13: 1.746
C13:N14: 1.318
N14:N15: 1.357
N15:N16: 1.295
N16:N17: 1.338
C11-C3: 1.541
N17:C13: 1.343
C10-C5: 1.551

angle: value (degrees)
C2-C1-S12: 127.5
C1-C2-C3: 132.8
C2-C3-C4: 110.5
C2-C3-C11: 118.1
C4-C3-C11: 101.4
C3-C4-C5: 105.3
C4-C5-C6: 114.2
C4-C5-C10: 103.8
C6-C5-C10: 110.5
C5-C6-C7: 110.9
C6-C7-C8: 110.8
C7-C8-N9: 109.3
C8-N9-C10: 109.9
N9-C10-C11: 111.8

C(=C/[C@@H]1C[C@H]2CCCN[C@H]2C1)/Sc1nnn[nH]1:

bond: length (Å)
C1=C2: 1.334
C2-C3: 1.492
C3-C4: 1.551
C4-C5: 1.540
C5-C6: 1.526
C6-C7: 1.525
C7-C8: 1.519
C8-N9: 1.459
N9-C10: 1.459
C10-C11: 1.521
C1-S12: 1.762
S12-C13: 1.736
C13:N14: 1.316
N14:N15: 1.365
N15:N16: 1.283
N16:N17: 1.351
C11-C3: 1.544
N17:C13: 1.344
C10-C5: 1.531

angle: value (degrees)
C2-C1-S12: 121.5
C1-C2-C3: 126.4
C2-C3-C4: 113.4
C2-C3-C11: 112.7
C4-C3-C11: 104.5
C3-C4-C5: 106.4
C4-C5-C6: 115.5
C4-C5-C10: 103.9
C6-C5-C10: 113.3
C5-C6-C7: 111.9
C6-C7-C8: 109.9
C7-C8-N9: 108.9
C8-N9-C10: 112.4
N9-C10-C11: 109.5

C(=C\[C@@H]1C[C@@H]2CCCN[C@@H]2C1)/Sc1nnn[nH]1:

bond: length (Å)
C1=C2: 1.333
C2-C3: 1.497
C3-C4: 1.531
C4-C5: 1.527
C5-C6: 1.525
C6-C7: 1.525
C7-C8: 1.524
C8-N9: 1.459
N9-C10: 1.463
C10-C11: 1.534
C1-S12: 1.759
S12-C13: 1.735
C13:N14: 1.316
N14:N15: 1.365
N15:N16: 1.282
N16:N17: 1.351
C11-C3: 1.558
N17:C13: 1.344
C10-C5: 1.540

angle: value (degrees)
C2-C1-S12: 120.6
C1-C2-C3: 124.9
C2-C3-C4: 116.6
C2-C3-C11: 112.7
C4-C3-C11: 105.1
C3-C4-C5: 103.2
C4-C5-C6: 116.2
C4-C5-C10: 102.4
C6-C5-C10: 113.3
C5-C6-C7: 112.1
C6-C7-C8: 110.0
C7-C8-N9: 113.4
C8-N9-C10: 112.7
N9-C10-C11: 109.5

C(=C\[C@@H]1C[C@@H]2CCCN[C@H]2C1)/Sc1nnn[nH]1:

bond: length (Å)
C1=C2: 1.333
C2-C3: 1.493
C3-C4: 1.555
C4-C5: 1.521
C5-C6: 1.516
C6-C7: 1.531
C7-C8: 1.525
C8-N9: 1.464
N9-C10: 1.450
C10-C11: 1.520
C1-S12: 1.758
S12-C13: 1.737
C13:N14: 1.316
N14:N15: 1.365
N15:N16: 1.283
N16:N17: 1.351
C11-C3: 1.559
N17:C13: 1.344
C10-C5: 1.521

angle: value (degrees)
C2-C1-S12: 120.8
C1-C2-C3: 123.8
C2-C3-C4: 111.9
C2-C3-C11: 112.4
C4-C3-C11: 105.1
C3-C4-C5: 104.1
C4-C5-C6: 119.3
C4-C5-C10: 101.7
C6-C5-C10: 110.6
C5-C6-C7: 108.5
C6-C7-C8: 111.5
C7-C8-N9: 110.4
C8-N9-C10: 109.6
N9-C10-C11: 116.2

C(=C/[C@@H]1C[C@@H]2CCNC[C@H]2C1)/C1CC1:

bond: length (Å)
C1=C2: 1.337
C2-C3: 1.495
C3-C4: 1.553
C4-C5: 1.521
C5-C6: 1.516
C6-C7: 1.526
C7-N8: 1.461
N8-C9: 1.462
C9-C10: 1.513
C10-C11: 1.524
C1-C12: 1.473
C12-C13: 1.510
C13-C14: 1.497
C11-C3: 1.562
C14-C12: 1.510
C10-C5: 1.525

angle: value (degrees)
C2-C1-C12: 127.1
C1-C2-C3: 127.4
C2-C3-C4: 112.1
C2-C3-C11: 112.5
C4-C3-C11: 105.0
C3-C4-C5: 104.0
C4-C5-C6: 119.8
C4-C5-C10: 101.7
C6-C5-C10: 110.8
C5-C6-C7: 108.4
C6-C7-N8: 110.3
C7-N8-C9: 112.6
N8-C9-C10: 107.8
C9-C10-C11: 118.7

C(=C/[C@@H]1C[C@H]2CCNC[C@@H]2C1)/C1CC1:

bond: length (Å)
C1=C2: 1.338
C2-C3: 1.495
C3-C4: 1.562
C4-C5: 1.526
C5-C6: 1.517
C6-C7: 1.526
C7-N8: 1.461
N8-C9: 1.462
C9-C10: 1.513
C10-C11: 1.520
C1-C12: 1.473
C12-C13: 1.510
C13-C14: 1.498
C11-C3: 1.551
C14-C12: 1.510
C10-C5: 1.525

angle: value (degrees)
C2-C1-C12: 127.2
C1-C2-C3: 127.4
C2-C3-C4: 112.9
C2-C3-C11: 112.3
C4-C3-C11: 104.9
C3-C4-C5: 105.1
C4-C5-C6: 119.3
C4-C5-C10: 103.0
C6-C5-C10: 111.0
C5-C6-C7: 108.5
C6-C7-N8: 110.3
C7-N8-C9: 112.7
N8-C9-C10: 107.7
C9-C10-C11: 119.4